Computed reaction thermochemistry (gas phase, 298.15 K, ±0.6 to 1.2 kcal/mol):

reaction	type	ΔH (kcal/mol)	ΔG (kcal/mol)	log10 K
C#CC(C=C)SCC(O)c1ccc(F)cc1 = C#CC(C=C)SC=Cc1ccc(F)cc1 + O	reverse of the addition of water to the C=C bond	8.2	-3.6	2.7
C#CC(C=C)SC=Cc1ccc(F)cc1[N+](=O)[O-] + O = C#CC(C=C)SC=Cc1ccc(F)cc1 + O[N+](=O)[O-]	reverse of the nitration of the aromatic ring with nitric acid	25.2	23.5	-17.2
O=C(Oc1csc(Cl)c1)C1CCCCC1C(=O)Oc1nnno1 + Cl = O=C(Oc1ccsc1)C1CCCCC1C(=O)Oc1nnno1 + ClCl	reverse of the chlorination of the aromatic ring	25.1	24.9	-18.3
O=C(O)C1CCCCC1C(=O)Oc1ccsc1 + Oc1nnno1 = O=C(Oc1ccsc1)C1CCCCC1C(=O)Oc1nnno1 + O	reverse of the hydrolysis of the C(=O)-O bond	9.2	11.3	-8.3
COCC(=O)NC(Cl)C(C)C + Cl = COCC(=O)NCC(C)C + ClCl	reverse of the chlorination of a saturated carbon	31.4	30.5	-22.4
CC(=O)NCC(C)C + COC = COCC(=O)NCC(C)C + C	reverse of the exchange of groups with methane	-5.8	-3.6	2.7
CCCCC(C)=O + CS = CC(=O)CCCCS + C	reverse of the exchange of groups with methane	-3.8	-1.9	1.4
CC(C)=O + CCCCS = CC(=O)CCCCS + C	reverse of the exchange of groups with methane	-3.0	-0.8	0.6
CNC(=O)COC(=O)c1cccc(N)c1 + O = Nc1cccc(C(=O)OCC(=O)O)c1 + CN	reverse of the condensation of the acid with methylamine	8.1	7.3	-5.3
COC(=O)COC(=O)c1cccc(N)c1 + O = Nc1cccc(C(=O)OCC(=O)O)c1 + CO	reverse of the esterification with methanol	5.2	3.8	-2.8
CC(C)(C)N1CC(Cl)C(F)CC1=O + Cl = CC(C)(C)N1CCC(F)CC1=O + ClCl	reverse of the chlorination of a saturated carbon	28.9	28.0	-20.6
CC(C)(CCl)N1CCC(F)CC1=O + Cl = CC(C)(C)N1CCC(F)CC1=O + ClCl	reverse of the chlorination of a saturated carbon	29.5	28.7	-21.0